Electron affinities of radicals, computed (gas phase, 298.15 K, ±0.018 eV)

radical,anion,electron affinity (eV)
CC(O)C[NH],CC(O)C[NH-],1.306
CC(O)[CH]C(N)=O,CC(O)[CH-]C(N)=O,1.874
CC(O)CCC[O],CC(O)CCC[O-],1.939
CC([O])CN,CC([O-])CN,2.131
CC([O])N(C)C,CC([O-])N(C)C,2.134
CC(O)CC[O],CC(O)CC[O-],2.574
CC([O])F,CC([O-])F,2.615
CC([O])CCO,CC([O-])CCO,2.622
CC([O])CCCO,CC([O-])CCCO,2.648
CC([O])CC(N)=O,CC([O-])CC(N)=O,2.882
CC(O)CC([NH])=O,CC(O)CC([NH-])=O,3.276